Calculated bond strengths of CN=NCCO (gas phase, 298.15 K, from a machine-learned potential, ±0.4 kcal/mol):

bond  radicals formed     bond dissociation enthalpy (kcal/mol)
O-H   CN=NCC[O] + [H]     107.3
C-O   [CH2]CN=NC + [OH]   95.8
C-H   CN=NC[CH]O + [H]    93.9
C-H   [CH2]N=NCCO + [H]   88.9
C-H   CN=N[CH]CO + [H]    86.0
C-C   [CH2]N=NC + [CH2]O  76.1
C-N   CN=[N] + [CH2]CO    55.5
C-N   [CH3] + [N]=NCCO    53.5